Conformers of CC(C)[C@@H]1CC[C@H](C(F)(F)F)C1, calculated (gas phase, atoms numbered as in the SMILES, hydrogens last, ±0.004 eV)

conformer,shape,energy above the lowest (eV)
1,C1-C2-C4-C5 -60°; C6-C7-C8-F9 60°,0.000
2,C1-C2-C4-C5 64°; C6-C7-C8-F9 -61°,0.057
3,C1-C2-C4-C5 -171°; C6-C7-C8-F9 -179°,0.061